**Calculated conformers (isolated molecules, atoms numbered as in the SMILES, hydrogens last, ±0.004 eV)**

CN(CC(=O)[C@@H]1CNCO1)c1cc(S(C)(=O)=O)ncc1C(F)F

conformer  shape                                                                                           ΔE (eV)
1          C1-N2-C3-C4 -82°; N2-C3-C4-O5 14°; C3-C4-C6-C7 97°; C1-N2-C11-C12 153°; C12-C13-S14-C15 -141°   0.000
2          C1-N2-C3-C4 89°; N2-C3-C4-O5 -3°; C3-C4-C6-C7 146°; C1-N2-C11-C12 17°; C12-C13-S14-C15 -138°    0.035
3          C1-N2-C3-C4 75°; N2-C3-C4-O5 -1°; C3-C4-C6-C7 139°; C1-N2-C11-C12 -14°; C12-C13-S14-C15 139°    0.069
4          C1-N2-C3-C4 70°; N2-C3-C4-O5 3°; C3-C4-C6-C7 95°; C1-N2-C11-C12 115°; C12-C13-S14-C15 134°      0.108
5          C1-N2-C3-C4 -72°; N2-C3-C4-O5 0°; C3-C4-C6-C7 103°; C1-N2-C11-C12 -117°; C12-C13-S14-C15 -139°  0.111

O=[N+]([O-])N1CCN(c2ccccc2)CC1

conformer  shape                                ΔE (eV)
1          O1-N2-N4-C5 -25°; C6-N7-C8-C9 43°    0.000
2          O1-N2-N4-C5 160°; C6-N7-C8-C9 -30°   0.125
3          O1-N2-N4-C5 165°; C6-N7-C8-C9 -179°  0.192
4          O1-N2-N4-C5 -170°; C6-N7-C8-C9 24°   0.198

C=C(F)/C=C/C(F)F

conformer  shape                               ΔE (eV)
1          C1-C2-C4-C5 -179°; C4-C5-C6-F7 -4°  0.000
2          C1-C2-C4-C5 -27°; C4-C5-C6-F7 123°  0.114

C=C(F)/C=C\C(F)F

conformer  shape                                ΔE (eV)
1          C1-C2-C4-C5 -180°; C4-C5-C6-F7 123°  0.000
2          C1-C2-C4-C5 39°; C4-C5-C6-F7 148°    0.046
3          C1-C2-C4-C5 -180°; C4-C5-C6-F7 -60°  0.180
4          C1-C2-C4-C5 -35°; C4-C5-C6-F7 -40°   0.209